**Calculated geometry (isolated molecules, Å, at the energy minimum)**

38
C10H17F3N6O2
C -2.007 1.641 3.043
H 0.471 -0.277 1.559
N -2.395 2.683 -2.798
H 0.327 -3.906 -0.134
H 2.831 -1.001 1.605
C -1.451 2.175 -2.034
H 0.682 -2.991 1.193
H -0.411 -1.127 -1.028
H 3.189 -3.621 0.383
C -0.783 1.080 -2.592
H -1.594 2.878 -0.114
F -2.849 0.628 3.273
N 0.404 -0.794 -1.546
H 3.777 -2.087 -0.273
H -2.990 2.017 -4.636
N 2.813 -2.011 1.647
H -0.028 2.036 2.450
C -1.380 0.905 -3.815
F -2.535 2.381 2.059
F -2.003 2.409 4.142
H 3.583 -2.294 2.236
H 0.654 1.661 0.296
H -0.202 0.760 3.650
H 1.760 -2.846 -1.466
H 1.262 1.034 -1.939
C 0.285 0.642 -1.651
C 1.672 -2.403 -0.471
O 1.497 -1.006 -0.620
H -1.175 -0.765 1.940
C 2.972 -2.556 0.300
C -0.616 1.160 2.724
N -2.329 1.874 -3.898
H -1.231 0.197 -4.610
N 0.523 -2.972 0.193
N -0.927 2.537 -0.790
C -0.189 1.368 -0.331
C -0.555 0.081 1.652
O -1.050 0.510 0.397
SMILES: NC[C@@H](N)ON[C@H]1c2c[nH]nc2N[C@H]1OCCC(F)(F)F